Distorted molecules: computed positions (Å) and forces (eV/Å, ±0.009); atoms in the order of the SMILES, hydrogens last

# N#CCCC(=O)/C=C/O

Energy above the relaxed shape: 0.521 eV

Positions:
N1 -1.218 -0.731 -4.220
C2 -0.513 -0.457 -3.347
C3 0.350 -0.117 -2.215
C4 -0.415 -0.202 -0.901
C5 0.462 0.157 0.279
O6 1.627 0.473 0.123
C7 -0.189 0.098 1.596
C8 0.513 0.402 2.696
O9 -0.050 0.362 3.960
H10 0.747 0.885 -2.359
H11 1.203 -0.792 -2.203
H12 -0.814 -1.207 -0.748
H13 -1.277 0.468 -0.910
H14 -1.230 -0.193 1.653
H15 1.552 0.691 2.631
H16 -0.865 0.132 3.969

Forces:
N1 -0.027 -0.009 -0.032
C2 0.047 0.013 0.042
C3 -0.037 -0.013 -0.021
C4 -0.002 0.006 -0.018
C5 -0.019 -0.011 -0.084
O6 0.006 0.003 0.038
C7 0.211 0.045 -0.101
C8 -1.636 -0.362 1.027
O9 9.855 2.710 -0.867
H10 0.004 0.019 0.000
H11 0.013 -0.013 0.004
H12 0.001 0.002 0.006
H13 0.002 -0.006 0.004
H14 0.026 0.008 0.005
H15 -0.075 0.014 0.400
H16 -8.368 -2.410 -0.405

# CC[C@@](O)(OC)c1ccc([N+](=O)[O-])cc1

Energy above the relaxed shape: 0.394 eV

Positions:
C1 -2.544 -0.900 1.085
C2 -2.402 0.367 0.188
C3 -1.246 0.210 -0.825
O4 -1.434 -0.829 -1.714
O5 -1.235 1.447 -1.514
C6 -0.316 1.559 -2.562
C7 0.077 -0.019 -0.126
C8 0.630 1.004 0.577
C9 1.825 0.852 1.215
C10 2.484 -0.409 1.208
N11 3.749 -0.630 1.882
O12 4.211 -1.747 1.822
O13 4.164 0.358 2.527
C14 1.937 -1.434 0.490
C15 0.739 -1.253 -0.200
H16 -2.700 -1.835 0.460
H17 -3.428 -0.772 1.699
H18 -1.701 -1.036 1.723
H19 -3.288 0.534 -0.381
H20 -2.200 1.258 0.793
H21 -2.330 -0.762 -2.073
H22 0.733 1.538 -2.170
H23 -0.449 2.547 -3.047
H24 -0.395 0.792 -3.293
H25 0.182 1.977 0.593
H26 2.298 1.671 1.802
H27 2.419 -2.386 0.443
H28 0.247 -2.064 -0.732

Forces:
C1 -0.994 -0.057 -1.579
C2 1.320 -1.174 0.591
C3 -0.117 0.872 0.370
O4 -0.570 -0.668 -0.393
O5 -0.623 0.215 0.226
C6 1.664 1.275 0.304
C7 -0.433 -1.670 -1.039
C8 0.437 1.137 0.391
C9 2.262 -0.242 1.704
C10 -1.023 1.415 -0.669
N11 -0.896 1.810 0.916
O12 0.871 -0.014 0.284
O13 0.356 -1.547 -0.620
C14 -0.571 -0.722 -0.669
C15 -0.617 0.414 0.326
H16 0.282 1.138 0.692
H17 -0.105 -0.101 0.183
H18 0.633 -0.108 0.371
H19 -0.757 0.178 -0.401
H20 -0.090 -0.219 -0.120
H21 0.306 0.015 0.128
H22 -0.665 -0.009 -0.272
H23 -0.151 -0.623 0.395
H24 -0.298 -0.715 -0.579
H25 -0.361 0.260 -0.023
H26 -0.507 -0.713 -0.660
H27 0.271 -0.312 0.072
H28 0.379 0.168 0.070

# CC(=O)C/C(C=O)=N/O

Energy above the relaxed shape: 0.223 eV

Positions:
C1 0.250 0.104 2.654
C2 0.037 0.512 1.224
O3 0.207 1.643 0.834
C4 -0.412 -0.589 0.275
C5 -0.225 -0.190 -1.149
C6 1.173 0.010 -1.624
O7 2.108 -0.326 -0.933
N8 -1.272 -0.042 -1.871
O9 -1.038 0.327 -3.214
H10 0.378 0.983 3.278
H11 1.147 -0.514 2.709
H12 -0.584 -0.500 3.013
H13 -1.467 -0.797 0.461
H14 0.154 -1.496 0.494
H15 1.312 0.465 -2.608
H16 -1.839 0.418 -3.574

Forces:
C1 -0.041 0.021 0.020
C2 0.021 0.011 -0.003
O3 -0.009 -0.003 -0.006
C4 -0.047 -0.016 0.007
C5 0.098 0.154 -0.529
C6 0.016 0.000 0.026
O7 0.011 0.001 -0.012
N8 -0.668 0.107 -0.481
O9 5.551 -0.689 2.804
H10 -0.004 -0.015 -0.017
H11 0.025 -0.020 0.000
H12 0.012 0.010 -0.007
H13 0.007 0.002 -0.003
H14 -0.006 0.006 -0.014
H15 -0.024 0.004 -0.045
H16 -4.940 0.428 -1.739